Enthalpies of isomers (calculated, gas phase, 298.15 K):

C7H10O2S (±0.2 kcal/mol):

{"isomer": "CSC/C=C\\C(=O)CC=O", "delta_h_relative_to_the_lowest_isomer_listed_kcal_per_mol": 1.8}
{"isomer": "CSC/C=C/C(=O)CC=O", "delta_h_relative_to_the_lowest_isomer_listed_kcal_per_mol": 0.0}

C7H7N (±0.18 kcal/mol):

{"isomer": "C#CC[C@@H]1C[C@@H]1C#N", "delta_h_relative_to_the_lowest_isomer_listed_kcal_per_mol": 0.8}
{"isomer": "C#CC[C@@H]1C[C@H]1C#N", "delta_h_relative_to_the_lowest_isomer_listed_kcal_per_mol": 0.0}

C13H24N2O (±0.3 kcal/mol):

{"isomer": "C[C@@]1(O)[C@@H](N)[C@@H]1CN[C@@H]1CC[C@H]2CCC[C@@H]21", "delta_h_relative_to_the_lowest_isomer_listed_kcal_per_mol": 2.7}
{"isomer": "C[C@@]1(O)[C@@H](N)[C@@H]1CN[C@H]1CC[C@@H]2CCC[C@H]21", "delta_h_relative_to_the_lowest_isomer_listed_kcal_per_mol": 0.6}
{"isomer": "C[C@@]1(O)[C@@H](N)[C@@H]1CN[C@@H]1CC[C@@H]2CCC[C@H]21", "delta_h_relative_to_the_lowest_isomer_listed_kcal_per_mol": 0.2}
{"isomer": "C[C@@]1(O)[C@H](CN[C@@H]2CC[C@@H]3CCC[C@H]32)[C@@H]1N", "delta_h_relative_to_the_lowest_isomer_listed_kcal_per_mol": 0.0}

C10H18F2O (±0.6 kcal/mol):

{"isomer": "CCOC1(C(F)F)CCCCCC1", "delta_h_relative_to_the_lowest_isomer_listed_kcal_per_mol": 8.3}
{"isomer": "CC(C)(CC(F)F)[C@@H]1CCCCO1", "delta_h_relative_to_the_lowest_isomer_listed_kcal_per_mol": 0.0}

C8H10BrNO (±0.2 kcal/mol):

{"isomer": "CC(=O)[C@@]1(Br)CC[C@H](C#N)C1", "delta_h_relative_to_the_lowest_isomer_listed_kcal_per_mol": 0.3}
{"isomer": "CC(=O)[C@@]1(Br)CC[C@@H](C#N)C1", "delta_h_relative_to_the_lowest_isomer_listed_kcal_per_mol": 0.0}

C14H16ClNO5S (±0.3 kcal/mol):

{"isomer": "C=C[C@@H]1C[C@H](O[C@@]2(Cl)C[C@@H]2S(C)(=O)=O)c2nc(C(C)=O)oc21", "delta_h_relative_to_the_lowest_isomer_listed_kcal_per_mol": 2.3}
{"isomer": "C=C[C@@H]1C[C@@H](O[C@@]2(Cl)C[C@H]2S(C)(=O)=O)c2nc(C(C)=O)oc21", "delta_h_relative_to_the_lowest_isomer_listed_kcal_per_mol": 1.4}
{"isomer": "C=C[C@@H]1C[C@@H](O[C@]2(Cl)C[C@@H]2S(C)(=O)=O)c2nc(C(C)=O)oc21", "delta_h_relative_to_the_lowest_isomer_listed_kcal_per_mol": 0.6}
{"isomer": "C=C[C@@H]1C[C@@H](O[C@@]2(Cl)C[C@@H]2S(C)(=O)=O)c2nc(C(C)=O)oc21", "delta_h_relative_to_the_lowest_isomer_listed_kcal_per_mol": 0.0}